**Computed bond lengths and angles (gas phase, atoms numbered as in the SMILES, hydrogens last)**

**COc1cc[nH]n1**

| bond | length (Å) |
| --- | --- |
| C1-O2 | 1.423 |
| O2-C3 | 1.342 |
| C3:C4 | 1.412 |
| C4:C5 | 1.374 |
| C5:N6 | 1.349 |
| N6:N7 | 1.355 |
| N7:C3 | 1.323 |

| angle | value (degrees) |
| --- | --- |
| C1-O2-C3 | 114.6 |
| O2-C3-C4 | 124.3 |
| O2-C3-N7 | 122.9 |
| C4-C3-N7 | 112.8 |
| C3-C4-C5 | 103.7 |
| C4-C5-N6 | 106.9 |
| C5-N6-N7 | 112.9 |
| N6-N7-C3 | 103.6 |

**COc1ccc(-c2cc(B(O)O)n[nH]2)cc1**

| bond | length (Å) |
| --- | --- |
| C1-O2 | 1.415 |
| O2-C3 | 1.357 |
| C3:C4 | 1.396 |
| C4:C5 | 1.382 |
| C5:C6 | 1.401 |
| C6-C7 | 1.462 |
| C7:C8 | 1.380 |
| C8:C9 | 1.412 |
| C9-B10 | 1.556 |
| B10-O11 | 1.361 |
| B10-O12 | 1.360 |
| C9:N13 | 1.341 |
| N13:N14 | 1.338 |
| C6:C15 | 1.392 |
| C15:C16 | 1.392 |
| C16:C3 | 1.393 |
| N14:C7 | 1.359 |

| angle | value (degrees) |
| --- | --- |
| C1-O2-C3 | 117.0 |
| O2-C3-C4 | 115.8 |
| O2-C3-C16 | 124.5 |
| C4-C3-C16 | 119.7 |
| C3-C4-C5 | 120.1 |
| C4-C5-C6 | 121.0 |
| C5-C6-C7 | 121.5 |
| C5-C6-C15 | 118.3 |
| C7-C6-C15 | 120.3 |
| C6-C7-C8 | 132.1 |
| C6-C7-N14 | 122.4 |
| C8-C7-N14 | 105.4 |
| C7-C8-C9 | 105.7 |
| C8-C9-B10 | 131.8 |